Bond lengths and angles, calculated (isolated molecules, atoms numbered as in the SMILES, hydrogens last)

**CC/C(=N\CCF)OC**

bond	length (Å)
C1-C2	1.528
C2-C3	1.503
C3=N4	1.269
N4-C5	1.447
C5-C6	1.508
C6-F7	1.391
C3-O8	1.350
O8-C9	1.425

angle	value (degrees)
C1-C2-C3	111.1
C2-C3-N4	129.7
C2-C3-O8	110.3
N4-C3-O8	120.0
C3-N4-C5	119.3
N4-C5-C6	110.6
C5-C6-F7	109.7
C3-O8-C9	115.8

**CN[C@H]1CCC[C@H]2[C@H]1SC[C@H]2S(N)(=O)=O**

bond	length (Å)
C1-N2	1.454
N2-C3	1.456
C3-C4	1.534
C4-C5	1.527
C5-C6	1.529
C6-C7	1.525
C7-C8	1.527
C8-S9	1.819
S9-C10	1.826
C10-C11	1.534
C11-S12	1.787
S12-N13	1.649
S12=O14	1.430
S12=O15	1.430
C8-C3	1.527
C11-C7	1.533

angle	value (degrees)
C1-N2-C3	113.3
N2-C3-C4	111.3
N2-C3-C8	110.6
C4-C3-C8	107.0
C3-C4-C5	112.4
C4-C5-C6	111.7
C5-C6-C7	108.6
C6-C7-C8	109.7
C6-C7-C11	119.8
C8-C7-C11	107.5
C7-C8-S9	105.8
C7-C8-C3	111.0
S9-C8-C3	114.5
C8-S9-C10	94.0

**CN[C@H]1CCC[C@H]2[C@H]1SC[C@@H]2S(N)(=O)=O**

bond	length (Å)
C1-N2	1.454
N2-C3	1.454
C3-C4	1.534
C4-C5	1.527
C5-C6	1.530
C6-C7	1.523
C7-C8	1.526
C8-S9	1.824
S9-C10	1.827
C10-C11	1.528
C11-S12	1.779
S12-N13	1.648
S12=O14	1.429
S12=O15	1.430
C8-C3	1.525
C11-C7	1.527

angle	value (degrees)
C1-N2-C3	113.2
N2-C3-C4	111.4
N2-C3-C8	110.4
C4-C3-C8	106.8
C3-C4-C5	112.4
C4-C5-C6	112.3
C5-C6-C7	109.0
C6-C7-C8	109.2
C6-C7-C11	118.6
C8-C7-C11	103.8
C7-C8-S9	106.0
C7-C8-C3	111.8
S9-C8-C3	115.1
C8-S9-C10	93.5

**CN[C@H]1CCC[C@@H]2[C@H]1SC[C@@H]2S(N)(=O)=O**

bond	length (Å)
C1-N2	1.455
N2-C3	1.454
C3-C4	1.519
C4-C5	1.522
C5-C6	1.524
C6-C7	1.529
C7-C8	1.533
C8-S9	1.832
S9-C10	1.828
C10-C11	1.525
C11-S12	1.780
S12-N13	1.648
S12=O14	1.429
S12=O15	1.430
C8-C3	1.526
C11-C7	1.534

angle	value (degrees)
C1-N2-C3	114.2
N2-C3-C4	110.1
N2-C3-C8	109.9
C4-C3-C8	112.0
C3-C4-C5	110.7
C4-C5-C6	110.6
C5-C6-C7	111.1
C6-C7-C8	112.7
C6-C7-C11	114.1
C8-C7-C11	102.0
C7-C8-S9	106.0
C7-C8-C3	114.6
S9-C8-C3	111.7
C8-S9-C10	93.4